# Geometry (computed, isolated molecules, Å, at the energy minimum)

22
C7H7F2NO4S
C 1.45 -0.33 -0.62
O 2.11 -1.32 -1.25
H 0.62 3.60 1.56
H -1.67 -3.21 -0.32
C 0.33 -0.43 0.16
H -0.73 -2.78 -2.52
C 0.73 3.35 0.51
H -1.88 -1.57 -0.98
C -0.31 -1.75 0.49
H 0.47 -2.47 0.72
F -0.32 3.89 -0.16
O -2.15 0.35 1.29
C 0.82 1.88 0.24
F 1.85 3.95 0.03
O -0.24 -2.63 -1.71
C -1.15 -2.31 -0.64
H -0.94 -1.65 1.37
C -0.03 0.87 0.62
S 2.06 1.27 -0.76
H 1.43 -1.97 -1.52
N -1.22 1.14 1.40
O -1.23 2.13 2.10
SMILES: O=[N+]([O-])c1c(C(F)F)sc(O)c1CCO

26
C7H15NO2Si
H -0.57 0.39 -4.28
H 1.20 -2.44 2.52
H 1.74 0.21 -0.63
H -0.78 -1.84 -0.42
H -0.07 -1.26 -3.80
C 1.17 0.77 0.12
H 1.86 1.38 0.71
C -0.51 1.21 -1.81
C 0.18 1.66 -0.53
H 0.59 0.91 3.36
Si 0.35 -0.46 1.31
O -1.43 1.81 -2.31
H 2.49 -1.26 2.26
H -1.58 -2.00 1.14
N -0.17 2.77 -0.01
C -1.10 -1.29 0.46
H 1.96 -2.30 0.94
C -0.25 0.50 2.79
O 0.02 0.10 -2.31
H -1.86 -0.57 0.16
H -0.90 3.19 -0.59
C -0.62 -0.37 -3.51
C 1.62 -1.73 1.80
H -0.83 -0.14 3.46
H -1.66 -0.61 -3.30
H -0.88 1.34 2.48
SMILES: COC(=O)C(=N)C[Si](C)(C)C

15
C7H7Cl
C 0.03 0.41 -0.75
H -1.99 0.96 -1.52
H 1.44 -1.83 -0.16
C -0.40 -0.59 -1.78
Cl 1.94 -1.73 2.16
C 0.60 -0.02 0.55
H 0.04 2.30 3.37
C -1.44 0.18 -1.01
C 0.40 0.86 1.66
C 1.27 -1.17 0.68
C 0.21 1.63 2.56
H -0.24 -0.34 -2.82
H 0.42 1.34 -1.12
H -1.99 -0.35 -0.26
H -0.30 -1.64 -1.55
SMILES: C#C/C(=C\Cl)C1CC1